Geometry of CC(=O)CNC(=O)C[S@@](C)=O, C6H11NO3S (computed, gas phase, Å, at the energy minimum)

22
CC(=O)CNC(=O)C[S@@](C)=O C6H11NO3S
S 2.1261 -2.0021 0.6640
H -2.8837 2.2879 -0.3636
H -0.0003 1.5187 -2.1131
O 2.2465 -1.7835 -0.8079
C 2.0269 -0.3607 1.4277
H 0.2765 -2.5359 2.0553
H 1.8744 -0.4950 2.4965
C -2.7375 1.6077 -1.2039
C 0.4388 -2.5145 0.9787
H -3.6291 1.0036 -1.3361
H 0.3462 -3.5172 0.5691
O 0.2150 1.1856 1.6328
C -0.1930 1.3851 -1.0477
H -0.2548 -1.8358 0.4841
H -0.2379 2.3754 -0.5939
O -1.6759 -0.4239 -0.5499
H 3.0090 0.0802 1.2562
H -2.5537 2.2160 -2.0889
H 1.3465 -0.1019 -0.9874
N 0.8786 0.6323 -0.4624
C 0.9406 0.5499 0.8867
C -1.5591 0.7280 -0.8961

Rotational constants (GHz): 1.713, 0.594, 0.549